## Computed enthalpies of isomers (gas phase, 298.15 K)

### C12H11NO5 (±0.012 eV)

isomer,relative enthalpy (eV)
C=CO[C@@H](/C=C/c1ccc([N+](=O)[O-])cc1)C(=O)O,0.000
C=CO[C@@H](/C=C\c1ccc([N+](=O)[O-])cc1)C(=O)O,0.022

### C6H7F3N4 (±0.02 eV)

isomer,relative enthalpy (eV)
NNC(F)(F)Cc1cncnc1F,0.000
CN(CC(F)(F)F)c1ccnnn1,1.025

### C12H16N8OS (±0.04 eV)

isomer,relative enthalpy (eV)
CC(C)n1nnnc1[C@@H](C)c1cc(CSc2nnon2)c[nH]1,0.000
C#Cc1ccc(SCNc2n[nH]nc2N)nc1N(C)CNO,0.578

### C15H14O (±0.03 eV)

isomer,relative enthalpy (eV)
Cc1cccc(C=O)c1Cc1ccccc1,0.000
C=Cc1c(OC)cccc1-c1ccccc1,0.896